Conformers (computed, gas phase, atoms numbered as in the SMILES, hydrogens last, ±0.1 kcal/mol):

CC(C)(F)[C@H]1CC[C@H]2CSCC[C@H]2C1:

conformer: shape, energy above the lowest (kcal/mol)
- 1: C1-C2-C5-C6 63°; C2 on C5 equatorial; C9 on C8 axial; C12 on C13 equatorial; C7 on C8 equatorial; C14 on C13 axial, 0.00
- 2: C1-C2-C5-C6 -60°; C2 on C5 equatorial; C9 on C8 axial; C12 on C13 equatorial; C7 on C8 equatorial; C14 on C13 axial, 0.09
- 3: C1-C2-C5-C6 -59°, 4.11
- 4: C1-C2-C5-C6 63°, 4.12
- 5: C1-C2-C5-C6 56°, 5.32

CC(C)(F)[C@H]1CC[C@H]2CSCC[C@@H]2C1:

- 1: C1-C2-C5-C6 -79°; C2 on C5 axial; C9 on C8 equatorial; C12 on C13 equatorial; C7 on C8 equatorial; C14 on C13 equatorial, 0.00
- 2: C1-C2-C5-C6 179°; C2 on C5 axial; C9 on C8 equatorial; C12 on C13 equatorial; C7 on C8 equatorial; C14 on C13 equatorial, 0.02
- 3: C1-C2-C5-C6 -52°, 1.34
- 4: C1-C2-C5-C6 -176°, 1.87
- 5: C1-C2-C5-C6 54°, 2.38

CC(C)(F)[C@H]1CC[C@@H]2CSCC[C@@H]2C1:

- 1: C1-C2-C5-C6 174°, 0.00
- 2: C1-C2-C5-C6 56°, 0.85
- 3: C1-C2-C5-C6 -73°, 1.40
- 4: C1-C2-C5-C6 162°, 2.08
- 5: C1-C2-C5-C6 -56°, 3.06

CC(C)(F)N(CCO)c1ccc(OC(F)(F)F)c(C(N)=O)n1:

- 1: C1-C2-N5-C6 32°; C2-N5-C6-C7 -98°; N5-C6-C7-O8 -63°; C6-C7-O8-H33 9°; C2-N5-C9-C10 -31°; hydrogen bond O8-H···N22 1.86 Å, 0.00
- 2: C1-C2-N5-C6 -112°; C2-N5-C6-C7 91°; N5-C6-C7-O8 -65°; C6-C7-O8-H33 172°; C2-N5-C9-C10 18°, 0.68
- 3: C1-C2-N5-C6 -163°; C2-N5-C6-C7 -78°; N5-C6-C7-O8 72°; C6-C7-O8-H33 -67°; C2-N5-C9-C10 -145°, 0.91
- 4: C1-C2-N5-C6 -164°; C2-N5-C6-C7 -70°; N5-C6-C7-O8 -174°; C6-C7-O8-H33 -178°; C2-N5-C9-C10 -152°, 1.77
- 5: C1-C2-N5-C6 -42°; C2-N5-C6-C7 96°; N5-C6-C7-O8 69°; C6-C7-O8-H33 -174°; C2-N5-C9-C10 -158°, 1.99

CC(C)(F)[N@]1C[C@@H]1C(=O)Nc1ccncc1:

- 1: C1-C2-N5-C6 -80°; C6-C7-C8-O9 -151°; C7-C8-N10-C11 -178°; C8-N10-C11-C12 176°, 0.00
- 2: C1-C2-N5-C6 158°; C6-C7-C8-O9 22°; C7-C8-N10-C11 179°; C8-N10-C11-C12 -178°, 1.44
- 3: C1-C2-N5-C6 -79°; C6-C7-C8-O9 -140°; C7-C8-N10-C11 12°; C8-N10-C11-C12 -149°, 3.76
- 4: C1-C2-N5-C6 154°; C6-C7-C8-O9 17°; C7-C8-N10-C11 -6°; C8-N10-C11-C12 -158°, 3.87
- 5: C1-C2-N5-C6 30°; C6-C7-C8-O9 -144°; C7-C8-N10-C11 -180°; C8-N10-C11-C12 179°, 5.93

CC(C)(F)c1ccc(/C=N\O)c2cnncc12:

- 1: C1-C2-C5-C6 -114°; C7-C8-C9-N10 -121°; C9-N10-O11-H27 179°, 0.00
- 2: C1-C2-C5-C6 -115°; C7-C8-C9-N10 -39°; C9-N10-O11-H27 -176°, 0.03
- 3: C1-C2-C5-C6 -19°; C7-C8-C9-N10 -39°; C9-N10-O11-H27 -176°, 0.13
- 4: C1-C2-C5-C6 -19°; C7-C8-C9-N10 37°; C9-N10-O11-H27 176°, 0.20